**Reaction thermochemistry (computed, gas phase, 298.15 K, from a machine-learned potential, ±3 kJ/mol)**

| reaction | heat of reaction (kJ/mol) |
| --- | --- |
| O=[N+]([O-])c1nc(S)ncc1S + O -> Sc1cnc(S)nc1 + O[N+](=O)[O-] | 103 |
| Sc1ncc(Cl)c(Cl)n1 + Cl -> Sc1ncc(Cl)cn1 + ClCl | 121 |
| ClC1CC1c1cncnc1 + Cl -> c1ncc(C2CC2)cn1 + ClCl | 112 |
| C#Cc1cc(Cl)nc(C)n1 + Cl -> C#Cc1ccnc(C)n1 + ClCl | 128 |
| C#Cc1nc(O)ncc1[N+](=O)[O-] + O -> C#Cc1ccnc(O)n1 + O[N+](=O)[O-] | 93 |
| Cc1nccc(CCCl)n1 -> C=Cc1ccnc(C)n1 + Cl | 56 |
| OCCc1ccnc(S)n1 -> C=Cc1ccnc(S)n1 + O | 37 |
| C=Cc1ncc(Cl)c(O)n1 + Cl -> C=Cc1nccc(O)n1 + ClCl | 108 |
| CC(Br)c1nccc(S)n1 -> C=Cc1nccc(S)n1 + Br | 65 |
| CCc1nc(F)ncc1Cl + Cl -> CCc1ccnc(F)n1 + ClCl | 112 |